Conformers (calculated, gas phase, atoms numbered as in the SMILES, hydrogens last, ±0.4 kJ/mol):

**COP(=O)(OC)OCC(F)F**

conformer	shape	ΔE (kJ/mol)
1	C1-O2-P3-O4 47°; O2-P3-O5-C6 -84°; O2-P3-O7-C8 165°; P3-O7-C8-C9 -84°; O7-C8-C9-F10 -61°	0.00
2	C1-O2-P3-O4 -178°; O2-P3-O5-C6 180°; O2-P3-O7-C8 95°; P3-O7-C8-C9 82°; O7-C8-C9-F10 176°	1.92
3	C1-O2-P3-O4 -46°; O2-P3-O5-C6 -174°; O2-P3-O7-C8 91°; P3-O7-C8-C9 165°; O7-C8-C9-F10 -69°	3.38
4	C1-O2-P3-O4 -49°; O2-P3-O5-C6 -171°; O2-P3-O7-C8 90°; P3-O7-C8-C9 -96°; O7-C8-C9-F10 -65°	3.78
5	C1-O2-P3-O4 176°; O2-P3-O5-C6 -87°; O2-P3-O7-C8 170°; P3-O7-C8-C9 -87°; O7-C8-C9-F10 -65°	4.78

**COP(=O)(OC)OCCF**

conformer	shape	ΔE (kJ/mol)
1	C1-O2-P3-O4 176°; O2-P3-O5-C6 -178°; O2-P3-O7-C8 94°; P3-O7-C8-C9 -71°; O7-C8-C9-F10 -62°	0.00
2	C1-O2-P3-O4 49°; O2-P3-O5-C6 -82°; O2-P3-O7-C8 162°; P3-O7-C8-C9 -86°; O7-C8-C9-F10 -65°	0.02
3	C1-O2-P3-O4 -179°; O2-P3-O5-C6 179°; O2-P3-O7-C8 102°; P3-O7-C8-C9 85°; O7-C8-C9-F10 63°	1.35
4	C1-O2-P3-O4 -47°; O2-P3-O5-C6 -174°; O2-P3-O7-C8 98°; P3-O7-C8-C9 154°; O7-C8-C9-F10 -69°	1.41
5	C1-O2-P3-O4 44°; O2-P3-O5-C6 -75°; O2-P3-O7-C8 -50°; P3-O7-C8-C9 137°; O7-C8-C9-F10 -69°	2.51

**COP(=O)(OC)OCCO**

conformer	shape	ΔE (kJ/mol)
1	C1-O2-P3-O4 43°; O2-P3-O5-C6 -86°; O2-P3-O7-C8 -178°; P3-O7-C8-C9 -74°; O7-C8-C9-O10 83°; hydrogen bond O10-H···O4 1.85 Å	0.00
2	C1-O2-P3-O4 35°; O2-P3-O5-C6 -52°; O2-P3-O7-C8 176°; P3-O7-C8-C9 77°; O7-C8-C9-O10 -82°; hydrogen bond O10-H···O4 1.87 Å	7.41
3	C1-O2-P3-O4 -45°; O2-P3-O5-C6 85°; O2-P3-O7-C8 -165°; P3-O7-C8-C9 -106°; O7-C8-C9-O10 69°	7.67
4	C1-O2-P3-O4 -48°; O2-P3-O5-C6 88°; O2-P3-O7-C8 -142°; P3-O7-C8-C9 -74°; O7-C8-C9-O10 66°; hydrogen bond O10-H···O4 2.00 Å	10.67
5	C1-O2-P3-O4 177°; O2-P3-O5-C6 -84°; O2-P3-O7-C8 163°; P3-O7-C8-C9 59°; O7-C8-C9-O10 57°	11.91

**COP(=O)(OC)OCN**

conformer	shape	ΔE (kJ/mol)
1	C1-O2-P3-O4 -52°; O2-P3-O5-C6 -52°; O2-P3-O7-C8 -160°; P3-O7-C8-N9 76°; O7-C8-N9-H18 -61°	0.00
2	C1-O2-P3-O4 50°; O2-P3-O5-C6 -57°; O2-P3-O7-C8 -110°; P3-O7-C8-N9 61°; O7-C8-N9-H18 57°	3.61
3	C1-O2-P3-O4 45°; O2-P3-O5-C6 168°; O2-P3-O7-C8 -83°; P3-O7-C8-N9 -170°; O7-C8-N9-H18 63°	4.60
4	C1-O2-P3-O4 179°; O2-P3-O5-C6 -87°; O2-P3-O7-C8 176°; P3-O7-C8-N9 -170°; O7-C8-N9-H18 62°	8.08
5	C1-O2-P3-O4 42°; O2-P3-O5-C6 -168°; O2-P3-O7-C8 -52°; P3-O7-C8-N9 180°; O7-C8-N9-H18 61°	13.07

**COP(=O)(OC)OCN(C)C**

conformer	shape	ΔE (kJ/mol)
1	C1-O2-P3-O4 45°; O2-P3-O5-C6 170°; O2-P3-O7-C8 -86°; P3-O7-C8-N9 -174°; O7-C8-N9-C10 -64°	0.00
2	C1-O2-P3-O4 -45°; O2-P3-O5-C6 -169°; O2-P3-O7-C8 85°; P3-O7-C8-N9 -178°; O7-C8-N9-C10 -65°	0.32
3	C1-O2-P3-O4 38°; O2-P3-O5-C6 -74°; O2-P3-O7-C8 -55°; P3-O7-C8-N9 161°; O7-C8-N9-C10 -65°	2.20
4	C1-O2-P3-O4 51°; O2-P3-O5-C6 53°; O2-P3-O7-C8 159°; P3-O7-C8-N9 -148°; O7-C8-N9-C10 -64°	2.90
5	C1-O2-P3-O4 42°; O2-P3-O5-C6 -53°; O2-P3-O7-C8 -167°; P3-O7-C8-N9 175°; O7-C8-N9-C10 -65°	7.02

**COP(=O)(OC)OCOc1ccccc1**

conformer	shape	ΔE (kJ/mol)
1	C1-O2-P3-O4 -42°; O2-P3-O5-C6 70°; O2-P3-O7-C8 -111°; P3-O7-C8-O9 79°; O7-C8-O9-C10 74°	0.00
2	C1-O2-P3-O4 56°; O2-P3-O5-C6 52°; O2-P3-O7-C8 152°; P3-O7-C8-O9 -136°; O7-C8-O9-C10 76°	0.68
3	C1-O2-P3-O4 175°; O2-P3-O5-C6 -177°; O2-P3-O7-C8 90°; P3-O7-C8-O9 -82°; O7-C8-O9-C10 -72°	0.97
4	C1-O2-P3-O4 44°; O2-P3-O5-C6 -73°; O2-P3-O7-C8 -62°; P3-O7-C8-O9 70°; O7-C8-O9-C10 69°	4.79
5	C1-O2-P3-O4 -37°; O2-P3-O5-C6 56°; O2-P3-O7-C8 75°; P3-O7-C8-O9 -167°; O7-C8-O9-C10 76°	8.01